# Computed tautomeric equilibria (isolated molecules, 298.15 K, ±0.02 eV)

{"tautomer_a": "CC(=O)Nc1cc(CO)no1", "tautomer_b": "C=C(O)N=c1cc(CO)[nH]o1", "delta_h_a_to_b_ev": 1.677, "delta_g_a_to_b_ev": 1.733, "b_at_equilibrium": "<1"}
{"tautomer_a": "CC(=O)Nc1cc(CO)no1", "tautomer_b": "C=C(O)Nc1cc(CO)no1", "delta_h_a_to_b_ev": 1.020, "delta_g_a_to_b_ev": 1.038, "b_at_equilibrium": "<1"}
{"tautomer_a": "CC(=O)Nc1cc(CO)no1", "tautomer_b": "C=C(O)N=C1CC(CO)=NO1", "delta_h_a_to_b_ev": 1.406, "delta_g_a_to_b_ev": 1.456, "b_at_equilibrium": "<1"}
{"tautomer_a": "CC(=O)Nc1cc(CO)no1", "tautomer_b": "CC(=O)N=C1CC(CO)=NO1", "delta_h_a_to_b_ev": 0.620, "delta_g_a_to_b_ev": 0.652, "b_at_equilibrium": "<1"}
{"tautomer_a": "CC(=O)Nc1cc(CO)on1", "tautomer_b": "CC(=O)N=c1cc(CO)o[nH]1", "delta_h_a_to_b_ev": 0.685, "delta_g_a_to_b_ev": 0.694, "b_at_equilibrium": "<1"}
{"tautomer_a": "CC(=O)Nc1cc(CO)on1", "tautomer_b": "C=C(O)N=c1cc(CO)o[nH]1", "delta_h_a_to_b_ev": 1.716, "delta_g_a_to_b_ev": 1.759, "b_at_equilibrium": "<1"}
{"tautomer_a": "CC(=O)Nc1cc(CO)on1", "tautomer_b": "C=C(O)Nc1cc(CO)on1", "delta_h_a_to_b_ev": 1.029, "delta_g_a_to_b_ev": 1.066, "b_at_equilibrium": "<1"}
{"tautomer_a": "CC(=O)Nc1cc(CO)on1", "tautomer_b": "CC(O)=Nc1cc(CO)on1", "delta_h_a_to_b_ev": 0.301, "delta_g_a_to_b_ev": 0.342, "b_at_equilibrium": "<1"}
{"tautomer_a": "CC(=O)Nc1cc(Cl)no1", "tautomer_b": "CC(=O)N=C1CC(Cl)=NO1", "delta_h_a_to_b_ev": 0.643, "delta_g_a_to_b_ev": 0.666, "b_at_equilibrium": "<1"}
{"tautomer_a": "CC(=O)Nc1cc(Cl)no1", "tautomer_b": "CC(O)=Nc1cc(Cl)no1", "delta_h_a_to_b_ev": 0.351, "delta_g_a_to_b_ev": 0.388, "b_at_equilibrium": "<1"}
{"tautomer_a": "CC(=O)Nc1cc(Cl)no1", "tautomer_b": "CC(=O)N=c1cc(Cl)[nH]o1", "delta_h_a_to_b_ev": 0.922, "delta_g_a_to_b_ev": 0.944, "b_at_equilibrium": "<1"}
{"tautomer_a": "CC(=O)Nc1cc(Cl)no1", "tautomer_b": "C=C(O)N=C1CC(Cl)=NO1", "delta_h_a_to_b_ev": 1.416, "delta_g_a_to_b_ev": 1.455, "b_at_equilibrium": "<1"}
{"tautomer_a": "CC(=O)Nc1cc(Cl)on1", "tautomer_b": "CC(O)=Nc1cc(Cl)on1", "delta_h_a_to_b_ev": 0.278, "delta_g_a_to_b_ev": 0.321, "b_at_equilibrium": "<1"}
{"tautomer_a": "CC(=O)Nc1cc(Cl)on1", "tautomer_b": "C=C(O)N=c1cc(Cl)o[nH]1", "delta_h_a_to_b_ev": 1.713, "delta_g_a_to_b_ev": 1.756, "b_at_equilibrium": "<1"}
{"tautomer_a": "CC(=O)Nc1cc(Cl)on1", "tautomer_b": "C=C(O)Nc1cc(Cl)on1", "delta_h_a_to_b_ev": 1.047, "delta_g_a_to_b_ev": 1.079, "b_at_equilibrium": "<1"}
{"tautomer_a": "CC(=O)Nc1cc(Cl)on1", "tautomer_b": "CC(=O)N=c1cc(Cl)o[nH]1", "delta_h_a_to_b_ev": 0.717, "delta_g_a_to_b_ev": 0.736, "b_at_equilibrium": "<1"}
{"tautomer_a": "CC(=O)Nc1cc(F)no1", "tautomer_b": "C=C(O)N=C1CC(F)=NO1", "delta_h_a_to_b_ev": 1.421, "delta_g_a_to_b_ev": 1.459, "b_at_equilibrium": "<1"}
{"tautomer_a": "CC(=O)Nc1cc(F)no1", "tautomer_b": "CC(O)=Nc1cc(F)no1", "delta_h_a_to_b_ev": 0.352, "delta_g_a_to_b_ev": 0.386, "b_at_equilibrium": "<1"}
{"tautomer_a": "CC(=O)Nc1cc(F)no1", "tautomer_b": "CC(=O)N=C1CC(F)=NO1", "delta_h_a_to_b_ev": 0.651, "delta_g_a_to_b_ev": 0.673, "b_at_equilibrium": "<1"}
{"tautomer_a": "CC(=O)Nc1cc(F)no1", "tautomer_b": "CC(=O)N=c1cc(F)[nH]o1", "delta_h_a_to_b_ev": 0.953, "delta_g_a_to_b_ev": 0.974, "b_at_equilibrium": "<1"}
{"tautomer_a": "CC(=O)Nc1cc(N)on1", "tautomer_b": "C=C(O)N=c1cc(N)o[nH]1", "delta_h_a_to_b_ev": 1.655, "delta_g_a_to_b_ev": 1.695, "b_at_equilibrium": "<1"}
{"tautomer_a": "CC(=O)Nc1cc(N)on1", "tautomer_b": "CC(=O)N=c1cc(N)o[nH]1", "delta_h_a_to_b_ev": 0.631, "delta_g_a_to_b_ev": 0.654, "b_at_equilibrium": "<1"}
{"tautomer_a": "CC(=O)Nc1cc(N)on1", "tautomer_b": "CC(=O)Nc1cc(=N)o[nH]1", "delta_h_a_to_b_ev": 0.737, "delta_g_a_to_b_ev": 0.757, "b_at_equilibrium": "<1"}
{"tautomer_a": "CC(=O)Nc1cc(N)on1", "tautomer_b": "CC(=O)N=C1CC(=N)ON1", "delta_h_a_to_b_ev": 0.835, "delta_g_a_to_b_ev": 0.846, "b_at_equilibrium": "<1"}
{"tautomer_a": "CC(=O)Nc1cc(S(C)(=O)=O)on1", "tautomer_b": "C=C(O)Nc1cc(S(C)(=O)=O)on1", "delta_h_a_to_b_ev": 1.043, "delta_g_a_to_b_ev": 1.078, "b_at_equilibrium": "<1"}
{"tautomer_a": "CC(=O)Nc1cc(S(C)(=O)=O)on1", "tautomer_b": "CC(=O)N=c1cc(S(C)(=O)=O)o[nH]1", "delta_h_a_to_b_ev": 0.744, "delta_g_a_to_b_ev": 0.759, "b_at_equilibrium": "<1"}
{"tautomer_a": "CC(=O)Nc1cc(S(C)(=O)=O)on1", "tautomer_b": "CC(O)=Nc1cc(S(C)(=O)=O)on1", "delta_h_a_to_b_ev": 0.278, "delta_g_a_to_b_ev": 0.323, "b_at_equilibrium": "<1"}
{"tautomer_a": "CC(=O)Nc1cc(S(C)(=O)=O)on1", "tautomer_b": "C=C(O)N=c1cc(S(C)(=O)=O)o[nH]1", "delta_h_a_to_b_ev": 1.727, "delta_g_a_to_b_ev": 1.767, "b_at_equilibrium": "<1"}
{"tautomer_a": "CC(=O)Nc1cc(S)no1", "tautomer_b": "CC(=O)Nc1cc(=S)[nH]o1", "delta_h_a_to_b_ev": 0.416, "delta_g_a_to_b_ev": 0.431, "b_at_equilibrium": "<1"}
{"tautomer_a": "CC(=O)Nc1cc(S)no1", "tautomer_b": "C=C(O)N=c1cc(S)[nH]o1", "delta_h_a_to_b_ev": 1.705, "delta_g_a_to_b_ev": 1.741, "b_at_equilibrium": "<1"}
{"tautomer_a": "CC(=O)Nc1cc(S)no1", "tautomer_b": "C=C(O)N=C1CC(S)=NO1", "delta_h_a_to_b_ev": 1.386, "delta_g_a_to_b_ev": 1.428, "b_at_equilibrium": "<1"}
{"tautomer_a": "CC(=O)Nc1cc(S)no1", "tautomer_b": "C=C(O)Nc1cc(=S)[nH]o1", "delta_h_a_to_b_ev": 1.366, "delta_g_a_to_b_ev": 1.407, "b_at_equilibrium": "<1"}